## Deprotonation enthalpies, calculated (gas phase, 298.15 K, ±0.6 kcal/mol)

### CC(=O)NCNC(=O)C(N)c1ccccc1

ion formed: atom; deprotonation enthalpy (kcal/mol)
CC(=O)NC[N-]C(=O)C(N)c1ccccc1: N; 344.4
CC(=O)[N-]CNC(=O)C(N)c1ccccc1: N; 347.5
CC(=O)NCNC(=O)[C-](N)c1ccccc1: C; 350.5
[CH2-]C(=O)NCNC(=O)C(N)c1ccccc1: C; 365.4

### CC(=O)OC(N)C(=O)NCBr

[CH2-]C(=O)OC(N)C(=O)NCBr: C; 352.1

### CC(=O)OC(N)C(=O)NCC(=O)O

CC(=O)OC(N)C(=O)NCC(=O)[O-]: O; 330.6
CC(=O)OC(N)C(=O)[N-]CC(=O)O: N; 336.6
[CH2-]C(=O)OC(N)C(=O)NCC(=O)O: C; 351.3
CC(=O)OC(N)C(=O)N[CH-]C(=O)O: C; 355.8
CC(=O)O[C-](N)C(=O)NCC(=O)O: C; 371.6

### CC(=O)OC(N)C(=O)NCC(F)(F)F

CC(=O)OC(N)C(=O)[N-]CC(F)(F)F: N; 343.3
[CH2-]C(=O)OC(N)C(=O)NCC(F)(F)F: C; 352.5
CC(=O)O[C-](N)C(=O)NCC(F)(F)F: C; 365.6